**Vibrations, computed (isolated molecules, harmonic)**

**CS[C@@H](O)/C=C/C(=O)c1ccc(C(F)(F)F)cc1, C12H11F3O2S**

Frequencies (harmonic, cm-1): 7, 16, 35, 50, 64, 75, 96, 146, 151, 157, 200, 212, 239, 253, 284, 319, 349, 360, 405, 410, 426, 463, 485, 521, 586, 598, 625, 640, 670, 703, 716, 746, 781, 788, 854, 866, 870, 897, 946, 982, 985, 994, 1005, 1016, 1034, 1053, 1091, 1128, 1138, 1181, 1203, 1208, 1210, 1244, 1282, 1316, 1329, 1338, 1351, 1357, 1366, 1406, 1440, 1475, 1491, 1553, 1624, 1665, 1679, 1727, 3020, 3056, 3152, 3155, 3185, 3199, 3206, 3212, 3219, 3223, 3828
Zero-point energy: 552 kJ/mol
Entropy at 298.15 K (vibrations below 60 cm^-1 counted as 60): 576.6 J/(mol K)
Rotational constants (GHz): 1.072, 0.118, 0.113

**CCN1CCCCC[C@@H]1CNc1ccncn1, C13H22N4**

Frequencies (harmonic, cm-1): 28, 38, 48, 63, 109, 130, 158, 175, 209, 238, 259, 283, 311, 325, 364, 370, 383, 391, 455, 473, 499, 529, 563, 568, 635, 668, 690, 737, 787, 798, 805, 822, 828, 841, 866, 894, 923, 966, 968, 981, 995, 1003, 1015, 1020, 1045, 1065, 1095, 1104, 1117, 1134, 1143, 1147, 1158, 1201, 1215, 1229, 1232, 1258, 1283, 1287, 1302, 1314, 1334, 1342, 1361, 1365, 1375, 1388, 1391, 1395, 1403, 1407, 1408, 1422, 1427, 1432, 1473, 1483, 1486, 1491, 1495, 1499, 1500, 1503, 1509, 1520, 1568, 1607, 1643, 2946, 3002, 3016, 3019, 3024, 3027, 3031, 3038, 3062, 3064, 3064, 3070, 3071, 3073, 3082, 3112, 3114, 3122, 3172, 3178, 3220, 3594
Zero-point energy: 914 kJ/mol
Entropy at 298.15 K (vibrations below 60 cm^-1 counted as 60): 530.1 J/(mol K)
Rotational constants (GHz): 0.765, 0.296, 0.264

**NC(=O)N1Cc2c1ccc1ccccc21, C12H10N2O**

Frequencies (harmonic, cm-1): 53, 80, 109, 144, 169, 235, 262, 300, 347, 418, 424, 460, 495, 501, 521, 528, 545, 572, 657, 668, 677, 754, 764, 770, 778, 826, 828, 872, 912, 963, 974, 994, 1009, 1011, 1038, 1066, 1129, 1131, 1140, 1156, 1169, 1181, 1224, 1239, 1285, 1325, 1379, 1392, 1407, 1462, 1485, 1489, 1496, 1569, 1616, 1632, 1646, 1692, 1774, 3066, 3128, 3174, 3178, 3179, 3193, 3206, 3234, 3586, 3706
Zero-point energy: 517 kJ/mol
Entropy at 298.15 K (vibrations below 60 cm^-1 counted as 60): 445.5 J/(mol K)
Rotational constants (GHz): 1.730, 0.361, 0.303

**C[C@@H]1CCC[C@H](C2CC2)N1, C9H17N**

Frequencies (harmonic, cm-1): 77, 114, 143, 177, 235, 264, 292, 313, 398, 427, 439, 494, 509, 562, 781, 791, 817, 837, 849, 883, 897, 915, 954, 969, 984, 998, 1028, 1047, 1073, 1076, 1115, 1129, 1139, 1164, 1184, 1201, 1212, 1218, 1221, 1258, 1294, 1311, 1341, 1342, 1367, 1382, 1385, 1409, 1412, 1442, 1472, 1474, 1485, 1487, 1500, 1506, 1509, 1519, 2888, 2905, 3020, 3028, 3030, 3033, 3076, 3080, 3086, 3106, 3121, 3138, 3145, 3163, 3226, 3239, 3502
Zero-point energy: 656 kJ/mol
Entropy at 298.15 K (vibrations below 60 cm^-1 counted as 60): 403.8 J/(mol K)
Rotational constants (GHz): 2.352, 0.865, 0.674